Reaction enthalpies from bond strengths, computed (gas phase, 298.15 K, bond dissociation enthalpies in kJ/mol, from a machine-learned potential, ±1.8 kJ/mol)

[C-]#[N+]CN + BrBr -> [C-]#[N+]CBr + NBr: ΔH 71 kJ/mol
  broken: C-N in [C-]#[N+]CN 346, Br-Br in BrBr 192
  formed: C-Br in [C-]#[N+]CBr 249, N-Br in NBr 218

NC(=O)NC=O + [H][H] -> N + O=CNC=O: ΔH 24 kJ/mol
  broken: N-C in NC(=O)NC=O 430, H-H in [H][H] 435
  formed: N-H in N 449, C-H in O=CNC=O 392

CC(=O)c1cccc([N+](=O)[O-])c1 + N -> CN + O=Cc1cccc([N+](=O)[O-])c1: ΔH 75 kJ/mol
  broken: C-C in CC(=O)c1cccc([N+](=O)[O-])c1 361, N-H in N 449
  formed: C-N in CN 352, C-H in O=Cc1cccc([N+](=O)[O-])c1 383